Calculated effects of one substituent (gas phase, 298.15 K, ±0.5 kcal/mol)

Bond dissociation enthalpy

substituent,molecule,product,bond dissociation enthalpy (kcal/mol)
vinyl,C=CCC(C)OC(=O)CBr,C=C[CH]C(C)OC(=O)CBr + [H],87.4
isopropenyl,C=C(C)CC(C)OC(=O)CBr,C=C(C)[CH]C(C)OC(=O)CBr + [H],88.5
phenoxy,CC(COc1ccccc1)OC(=O)CBr,CC([CH]Oc1ccccc1)OC(=O)CBr + [H],96.2
carboxy,CC(CC(=O)O)OC(=O)CBr,CC([CH]C(=O)O)OC(=O)CBr + [H],97.5
2-hydroxyethyl,CC(CCCO)OC(=O)CBr,CC([CH]CCO)OC(=O)CBr + [H],99.0
benzyl,CC(CCc1ccccc1)OC(=O)CBr,CC([CH]Cc1ccccc1)OC(=O)CBr + [H],100.3
aminomethyl,CC(CCN)OC(=O)CBr,CC([CH]CN)OC(=O)CBr + [H],100.3
2-oxopropyl,CC(=O)CCC(C)OC(=O)CBr,CC(=O)C[CH]C(C)OC(=O)CBr + [H],100.8
H,CC(C)OC(=O)CBr,[CH2]C(C)OC(=O)CBr + [H],103.1

substituent,molecule,product,bond dissociation enthalpy (kcal/mol)
acetamido,CC(=O)NCOC(=O)C(O)C=O,CC(=O)NCOC(=O)[CH]C=O + [OH],84.4
fluoro,O=CC(O)C(=O)OCF,O=C[CH]C(=O)OCF + [OH],84.9
ethynyl,C#CCOC(=O)C(O)C=O,C#CCOC(=O)[CH]C=O + [OH],84.9
methyl,CCOC(=O)C(O)C=O,CCOC(=O)[CH]C=O + [OH],85.0
carboxy,O=CC(O)C(=O)OCC(=O)O,O=C[CH]C(=O)OCC(=O)O + [OH],85.1
cyano,N#CCOC(=O)C(O)C=O,N#CCOC(=O)[CH]C=O + [OH],85.2
cyclopropyl,O=CC(O)C(=O)OCC1CC1,O=C[CH]C(=O)OCC1CC1 + [OH],85.2
tert-butyl,CC(C)(C)COC(=O)C(O)C=O,CC(C)(C)COC(=O)[CH]C=O + [OH],85.6
isopropyl,CC(C)COC(=O)C(O)C=O,CC(C)COC(=O)[CH]C=O + [OH],85.6
nitro,O=CC(O)C(=O)OC[N+](=O)[O-],O=C[CH]C(=O)OC[N+](=O)[O-] + [OH],85.6
formyl,O=CCOC(=O)C(O)C=O,O=C[CH]C(=O)OCC=O + [OH],85.7
acetoxy,CC(=O)OCOC(=O)C(O)C=O,CC(=O)OCOC(=O)[CH]C=O + [OH],85.8
methoxy,COCOC(=O)C(O)C=O,COCOC(=O)[CH]C=O + [OH],86.0
methylthio,CSCOC(=O)C(O)C=O,CSCOC(=O)[CH]C=O + [OH],86.1
aminomethyl,NCCOC(=O)C(O)C=O,NCCOC(=O)[CH]C=O + [OH],86.2
chloro,O=CC(O)C(=O)OCCl,O=C[CH]C(=O)OCCl + [OH],87.1
hydroxymethyl,O=CC(O)C(=O)OCCO,O=C[CH]C(=O)OCCO + [OH],87.6
hydroxy,O=CC(O)C(=O)OCO,O=C[CH]C(=O)OCO + [OH],88.0
amino,NCOC(=O)C(O)C=O,NCOC(=O)[CH]C=O + [OH],88.4
bromo,O=CC(O)C(=O)OCBr,O=C[CH]C(=O)OCBr + [OH],88.9

Imine formation with methylamine with CN

substituent,molecule,product,reaction enthalpy (kcal/mol)
cyano,N#CC(=O)C(=O)Br,CN=C(C#N)C(=O)Br + O,-12.9
H,O=CC(=O)Br,CN=CC(=O)Br + O,-9.7
carbamoyl,NC(=O)C(=O)C(=O)Br,CN=C(C(N)=O)C(=O)Br + O,-9.4
4-chlorophenyl,O=C(Br)C(=O)c1ccc(Cl)cc1,CN=C(C(=O)Br)c1ccc(Cl)cc1 + O,-5.3
2-thienyl,O=C(Br)C(=O)c1cccs1,CN=C(C(=O)Br)c1cccs1 + O,-4.4
benzyl,O=C(Br)C(=O)Cc1ccccc1,CN=C(Cc1ccccc1)C(=O)Br + O,-4.3